**Computed conformers of O=C(Nc1ccoc1)[C@@H]1CC[C@H]2[C@@H]1CS[C@@H]1NCCCN[C@@H]21 (gas phase, atoms numbered as in the SMILES, hydrogens last, ±0.4 kJ/mol)**

| conformer | shape | energy above the lowest (kJ/mol) |
| --- | --- | --- |
| 1 | O1-C2-N3-C4 1°; C2-N3-C4-C5 -180°; O1-C2-C9-C10 158°; C11 on C12 axial; C9 on C13 equatorial; N17 on C16 equatorial; N21 on C22 equatorial | 0.0 |
| 2 | O1-C2-N3-C4 0°; C2-N3-C4-C5 9°; O1-C2-C9-C10 158°; C11 on C12 axial; C9 on C13 equatorial; N17 on C16 equatorial; N21 on C22 equatorial | 7.3 |
| 3 | O1-C2-N3-C4 177°; C2-N3-C4-C5 -93°; O1-C2-C9-C10 23°; C11 on C12 axial; C9 on C13 equatorial; N17 on C16 equatorial; N21 on C22 equatorial | 9.1 |
| 4 | O1-C2-N3-C4 -5°; C2-N3-C4-C5 -174°; O1-C2-C9-C10 -147° | 14.2 |